Electron affinities of radicals (calculated, gas phase, 298.15 K, ±2 kJ/mol):

radical,anion,electron affinity (kJ/mol)
COc1cccc2cc([NH])[nH]c12,COc1cccc2cc([NH-])[nH]c12,154.7
COc1cccc2c1[N]C(N)=C2,COc1cccc2cc(N)[n-]c12,213.3
COc1cccc2c1[N]C(N(C)C)=C2,COc1cccc2cc(N(C)C)[n-]c12,213.7
[CH2]C(=O)Nc1cc2cccc(OC)c2[nH]1,[CH2-]C(=O)Nc1cc2cccc(OC)c2[nH]1,217.9
COc1cccc2cc([N]C(C)=O)[nH]c12,COc1cccc2cc([N-]C(C)=O)[nH]c12,248.3
COc1cccc2c1[N]C(Cc1ccccc1)=C2,COc1cccc2cc(Cc3ccccc3)[n-]c12,249.1
COc1cccc2c1[N]C(NC(C)=O)=C2,COc1cccc2cc(NC(C)=O)[n-]c12,251.1
COc1cccc2c1[N]C(SC)=C2,COc1cccc2cc(SC)[n-]c12,252.0
[CH2]S(=O)(=O)c1cc2cccc(Br)c2[nH]1,[CH2-]S(=O)(=O)c1cc2cccc(Br)c2[nH]1,261.4
COc1cccc2c1[N]C(Cl)=C2,COc1cccc2cc(Cl)[n-]c12,264.1
COc1cccc2c1[N]C([N+](=O)[O-])=C2,COc1cccc2cc([N+](=O)[O-])[n-]c12,310.1
CS(=O)(=O)C1=Cc2cccc(Br)c2[N]1,CS(=O)(=O)c1cc2cccc(Br)c2[n-]1,336.1